**Conformers of COCC(OC)(OC)C(F)F (calculated, isolated molecules, atoms numbered as in the SMILES, hydrogens last, machine-learned potential, ±0.1 kcal/mol)**

conformer	shape	relative energy (kcal/mol)
1	C1-O2-C3-C4 179°; O2-C3-C4-O5 163°; C3-C4-O5-C6 175°; C3-C4-O7-C8 52°; C3-C4-C9-F10 -66°	0.00
2	C1-O2-C3-C4 -95°; O2-C3-C4-O5 -77°; C3-C4-O5-C6 57°; C3-C4-O7-C8 177°; C3-C4-C9-F10 47°	0.07
3	C1-O2-C3-C4 -80°; O2-C3-C4-O5 83°; C3-C4-O5-C6 -178°; C3-C4-O7-C8 -59°; C3-C4-C9-F10 81°	1.14
4	C1-O2-C3-C4 -178°; O2-C3-C4-O5 -69°; C3-C4-O5-C6 177°; C3-C4-O7-C8 59°; C3-C4-C9-F10 -79°	1.57
5	C1-O2-C3-C4 -174°; O2-C3-C4-O5 -177°; C3-C4-O5-C6 -74°; C3-C4-O7-C8 -57°; C3-C4-C9-F10 48°	2.08